## Calculated bond dissociation enthalpies (isolated molecules, 298.15 K, machine-learned potential, ±0.5 kcal/mol)

### CCc1cnc(C(C)(C)C)cn1

bond: radicals formed | bond dissociation enthalpy (kcal/mol)
C-C: CCc1cnc([C](C)C)cn1 + [CH3] | 75.7
C-C: [CH3] + [CH2]c1cnc(C(C)(C)C)cn1 | 78.7
C-H: C[CH]c1cnc(C(C)(C)C)cn1 + [H] | 87.1
C-C: CCc1cn[c]cn1 + C[C](C)C | 96.5
C-C: [CH2]C + CC(C)(C)c1cn[c]cn1 | 99.4
C-H: [CH2]Cc1cnc(C(C)(C)C)cn1 + [H] | 102.0
C-H: [CH2]C(C)(C)c1cnc(CC)cn1 + [H] | 102.3
C-H: CCc1cnc(C(C)(C)C)[c]n1 + [H] | 105.6
C-H: CCc1[c]nc(C(C)(C)C)cn1 + [H] | 106.2

### CCc1cnc(C(C)=O)cn1

C-C: [CH3] + [CH2]c1cnc(C(C)=O)cn1 | 78.1
C-H: C[CH]c1cnc(C(C)=O)cn1 + [H] | 86.0
C-C: CCc1cnc([C]=O)cn1 + [CH3] | 88.4
C-C: CCc1cn[c]cn1 + C[C]=O | 93.7
C-H: [CH2]C(=O)c1cnc(CC)cn1 + [H] | 95.6
C-C: [CH2]C + CC(=O)c1cn[c]cn1 | 100.2
C-H: [CH2]Cc1cnc(C(C)=O)cn1 + [H] | 102.1
C-H: CCc1[c]nc(C(C)=O)cn1 + [H] | 107.3
C-H: CCc1cnc(C(C)=O)[c]n1 + [H] | 108.7

### CCc1cnc(C(C)C)cn1

C-C: C[CH]c1cnc(CC)cn1 + [CH3] | 76.7
C-C: [CH3] + [CH2]c1cnc(C(C)C)cn1 | 78.6
C-H: CCc1cnc([C](C)C)cn1 + [H] | 86.3
C-H: C[CH]c1cnc(C(C)C)cn1 + [H] | 87.1
C-C: CCc1cn[c]cn1 + C[CH]C | 98.6
C-C: [CH2]C + CC(C)c1cn[c]cn1 | 99.5
C-H: [CH2]Cc1cnc(C(C)C)cn1 + [H] | 102.0
C-H: [CH2]C(C)c1cnc(CC)cn1 + [H] | 102.4
C-H: CCc1[c]nc(C(C)C)cn1 + [H] | 106.5
C-H: CCc1cnc(C(C)C)[c]n1 + [H] | 106.5

### CCc1cnc(C2CC2)cn1

C-C: [CH3] + [CH2]c1cnc(C2CC2)cn1 | 78.2
C-H: C[CH]c1cnc(C2CC2)cn1 + [H] | 86.8
C-C: [CH2]C + [c]1cnc(C2CC2)cn1 | 99.8
C-H: CCc1cnc([C]2CC2)cn1 + [H] | 100.8
C-H: [CH2]Cc1cnc(C2CC2)cn1 + [H] | 102.4
C-H: CCc1cnc(C2CC2)[c]n1 + [H] | 106.6
C-H: CCc1[c]nc(C2CC2)cn1 + [H] | 106.7
C-H: CCc1cnc(C2[CH]C2)cn1 + [H] | 109.0
C-C: CCc1cn[c]cn1 + [CH]1CC1 | 111.3